Electron affinities of radicals, computed (gas phase, 298.15 K, from a machine-learned potential, ±0.4 kcal/mol):

| radical | anion | electron affinity (kcal/mol) |
| --- | --- | --- |
| CN=C([S])CCC#N | CN=C([S-])CCC#N | 75.6 |
| CN=C(S)C[CH]C#N | CN=C(S)C[CH-]C#N | 40.8 |
| CN=C([S])CCN | CN=C([S-])CCN | 63.9 |
| CN=C([S])Cc1ccncc1 | CN=C([S-])Cc1ccncc1 | 72.1 |
| CN=CCB([O])O | CN=CCB([O-])O | 71.0 |
| CN=C[CH]C(=O)OC | CN=C[CH-]C(=O)OC | 51.0 |
| CN=C[CH]C(N)=O | CN=C[CH-]C(N)=O | 48.5 |
| CN=CCC([NH])=O | CN=CCC([NH-])=O | 69.8 |